## Computed bond dissociation enthalpy by substituent (isolated molecules, 298.15 K, ±0.5 kcal/mol)

substituent: molecule, product, bond dissociation enthalpy (kcal/mol)
- dimethylphosphino: C=CC(OC#N)P(C)C, C=CC([O])P(C)C + [C]#N, 98.8
- nitro: C=CC(OC#N)[N+](=O)[O-], C=CC([O])[N+](=O)[O-] + [C]#N, 104.1
- fluoro: C=CC(F)OC#N, C=CC([O])F + [C]#N, 104.2
- trifluoromethoxy: C=CC(OC#N)OC(F)(F)F, C=CC([O])OC(F)(F)F + [C]#N, 105.5
- chloro: C=CC(Cl)OC#N, C=CC([O])Cl + [C]#N, 105.7
- carbamoyl: C=CC(OC#N)C(N)=O, C=CC([O])C(N)=O + [C]#N, 105.9
- formyl: C=CC(C=O)OC#N, C=CC([O])C=O + [C]#N, 106.5
- cyano: C=CC(C#N)OC#N, C=CC([O])C#N + [C]#N, 106.7
- acetoxy: C=CC(OC#N)OC(C)=O, C=CC([O])OC(C)=O + [C]#N, 107.1
- phenoxy: C=CC(OC#N)Oc1ccccc1, C=CC([O])Oc1ccccc1 + [C]#N, 108.3
- methoxymethyl: C=CC(COC)OC#N, C=CC([O])COC + [C]#N, 109.1
- 4-nitrophenyl: C=CC(OC#N)c1ccc([N+](=O)[O-])cc1, C=CC([O])c1ccc([N+](=O)[O-])cc1 + [C]#N, 109.4
- 4-cyanophenyl: C=CC(OC#N)c1ccc(C#N)cc1, C=CC([O])c1ccc(C#N)cc1 + [C]#N, 109.4
- chloromethyl: C=CC(CCl)OC#N, C=CC([O])CCl + [C]#N, 110.2
- 2-hydroxyethyl: C=CC(CCO)OC#N, C=CC([O])CCO + [C]#N, 110.5
- propargyl: C#CCC(C=C)OC#N, C#CCC([O])C=C + [C]#N, 110.5
- acetamido: C=CC(NC(C)=O)OC#N, C=CC([O])NC(C)=O + [C]#N, 110.6
- cyclobutyl: C=CC(OC#N)C1CCC1, C=CC([O])C1CCC1 + [C]#N, 111.0
- tert-butyl: C=CC(OC#N)C(C)(C)C, C=CC([O])C(C)(C)C + [C]#N, 111.3
- methyl: C=CC(C)OC#N, C=CC(C)[O] + [C]#N, 111.5